Computed reaction enthalpies from bond strengths (isolated molecules, 298.15 K, bond dissociation enthalpies in kcal/mol, from a machine-learned potential, ±0.5 kcal/mol)

O=[N+]([O-])c1ccsn1 + O → Oc1ccsn1 + O=[NH+][O-]: ΔH 0.6 kcal/mol
  broken: C-N in O=[N+]([O-])c1ccsn1 66.9, O-H in O 118.6
  formed: C-O in Oc1ccsn1 114.5, N-H in O=[NH+][O-] 70.4